Calculated bonds broken and formed (isolated molecules, 298.15 K, bond dissociation enthalpies in kJ/mol, ±2 kJ/mol)

COC(=O)NCCN + F -> CF + NCCNC(=O)O
Broken: C-O in COC(=O)NCCN 362.8, F-H in F 570.3
Formed: C-F in CF 461.5, O-H in NCCNC(=O)O 458.5
ΔH = 933.1 - 920.0 = 13.1 kJ/mol

COC(=O)NCCl + OO -> O + COC(=O)NC(O)Cl
Broken: H-C in COC(=O)NCCl 400.8, O-O in OO 209.5
Formed: H-O in O 496.4, C-O in COC(=O)NC(O)Cl 403.7
ΔH = 610.3 - 900.1 = -289.8 kJ/mol